Reaction enthalpies from bond strengths (calculated, isolated molecules, 298.15 K, bond dissociation enthalpies in kcal/mol, from a machine-learned potential, ±0.6 kcal/mol):

CC1CC(C(=O)OCBr)CCN1 + CCl -> C + CC1NCCC(C(=O)OCBr)C1Cl: ΔH -6.4 kcal/mol
  broken: H-C in CC1CC(C(=O)OCBr)CCN1 101.7, C-Cl in CCl 83.6
  formed: H-C in C 104.7, C-Cl in CC1NCCC(C(=O)OCBr)C1Cl 87.0